## Computed isomers (gas phase, 298.15 K)

### C7H9F2N3O (±2 kJ/mol)

isomer,relative enthalpy (kJ/mol)
CCn1cc(C(=O)CC(F)F)nn1,0.0
OCCc1ncc(CC(F)F)nn1,21.5

### C6H10O4S (±0.9 kJ/mol)

isomer,relative enthalpy (kJ/mol)
COC(=O)C[C@H](C=O)[S@](C)=O,0.0
COC(=O)C[C@H](C=O)[S@@](C)=O,1.0